Snowman cut from silicon carbide, C15H34Si16, heated, 1.5 ps at each temperature, calculated

| temperature (K) | bonds left from before heating | pieces | outcome |
| --- | --- | --- | --- |
| 300 | 100% | 1 | holds its shape |
| 700 | 100% | 1 | holds its shape |
| 1100 | 100% | 1 | holds its shape |
| 1600 | 100% | 1 | holds its shape |
| 2200 | 100% | 1 | holds its shape |